**Geometry, computed (isolated molecules, Å, at the energy minimum)**

**CC/C=C(\C)C(C)=O, C7H12O**

20
C7H12O
O 2.064 1.644 1.571
H -0.161 -2.513 -1.096
C -1.080 -2.036 -1.435
H 1.504 1.864 -1.455
C -1.538 -0.980 -0.427
H 1.478 -0.833 2.080
H -1.727 -1.446 0.537
H -2.485 -0.552 -0.763
C 0.442 -0.531 1.931
H 0.157 0.036 2.817
H -0.883 -1.586 -2.407
H 0.317 2.885 -0.652
C 0.333 0.322 0.703
H -0.494 0.798 -1.150
H -0.178 -1.419 1.867
H 2.048 3.159 -0.368
C -0.533 0.121 -0.304
C 1.287 2.404 -0.534
H -1.839 -2.806 -1.566
C 1.286 1.467 0.651

Rotational constants (GHz): 3.539, 1.156, 0.942

**CC/C=C(\C)C(C)C, C8H16**

24
C8H16
C -0.675 -0.924 0.466
H 0.584 0.960 1.876
H 0.275 -3.267 1.523
H 1.797 1.339 -1.688
C -0.932 1.795 -1.835
H 1.735 -0.416 -1.869
C 0.356 -2.416 2.198
H -1.059 -1.637 -0.260
H -0.398 2.660 -1.440
C 1.209 0.513 -2.088
H 0.274 -2.786 3.220
H -0.277 2.165 0.923
C -0.186 0.228 -0.009
C -0.724 -1.378 1.894
H 1.347 -1.984 2.067
H -1.705 -1.817 2.090
H 1.338 1.670 0.456
H -0.747 -0.328 -1.963
C 0.394 1.306 0.864
H -1.939 1.799 -1.418
H -1.008 1.920 -2.915
H -0.625 -0.534 2.575
C -0.201 0.496 -1.498
H 1.166 0.636 -3.171

Rotational constants (GHz): 3.605, 1.000, 0.960